Conformers of C#CCCC1CCC1, computed (gas phase, atoms numbered as in the SMILES, hydrogens last, ±0.4 kJ/mol):

conformer	shape	relative energy (kJ/mol)
1	C2-C3-C4-C5 63°; C3-C4-C5-C6 67°	0.00
2	C2-C3-C4-C5 -179°; C3-C4-C5-C6 172°	0.89
3	C2-C3-C4-C5 -66°; C3-C4-C5-C6 75°	3.09
4	C2-C3-C4-C5 65°; C3-C4-C5-C6 75°	3.81
5	C2-C3-C4-C5 179°; C3-C4-C5-C6 -174°	4.18